Conformers (computed, isolated molecules, atoms numbered as in the SMILES, hydrogens last, from a machine-learned potential, ±0.004 eV)

C1CC[C@]23CCSC[C@H]2SCC[C@H]3C1

conformer,shape,ΔE (eV)
1,differs in other angles,0.000
2,differs in other angles,0.181
3,differs in other angles,0.274

C1CC[C@]23CCSC[C@@H]2SCC[C@H]3C1

conformer,shape,ΔE (eV)
1,differs in other angles,0.000
2,differs in other angles,0.133
3,differs in other angles,0.175
4,differs in other angles,0.296

C=C[C@H]1C[C@@H]1CCO

conformer,shape,ΔE (eV)
1,C1-C2-C3-C4 16°; C4-C5-C6-C7 88°; C5-C6-C7-O8 -63°; C6-C7-O8-H20 52°,0.000
2,C1-C2-C3-C4 -89°; C4-C5-C6-C7 87°; C5-C6-C7-O8 -64°; C6-C7-O8-H20 53°,0.009
3,C1-C2-C3-C4 -35°; C4-C5-C6-C7 84°; C5-C6-C7-O8 64°; C6-C7-O8-H20 -177°,0.042
4,C1-C2-C3-C4 -31°; C4-C5-C6-C7 83°; C5-C6-C7-O8 -179°; C6-C7-O8-H20 -62°,0.052
5,C1-C2-C3-C4 -91°; C4-C5-C6-C7 -157°; C5-C6-C7-O8 66°; C6-C7-O8-H20 -176°,0.057